**Calculated proton affinities (isolated molecules, 298.15 K, machine-learned potential, ±0.5 kcal/mol)**

C=C(C)C(=O)C(=O)O:

{"ion_formed": "C=C(C)C(=[OH+])C(=O)O", "atom": "O", "proton_affinity_kcal_per_mol": 190.4}
{"ion_formed": "C=C(C)C(=O)C(O)=[OH+]", "atom": "O", "proton_affinity_kcal_per_mol": 187.1}
{"ion_formed": "C=C(C)C(=O)C(=O)[OH2+]", "atom": "O", "proton_affinity_kcal_per_mol": 171.4}

C#Cc1ncc[nH]1:

{"ion_formed": "C#Cc1[nH]cc[nH+]1", "atom": "N", "proton_affinity_kcal_per_mol": 225.5}

NS(=O)(=O)c1cscn1:

{"ion_formed": "NS(=O)(=O)c1csc[nH+]1", "atom": "N", "proton_affinity_kcal_per_mol": 209.4}
{"ion_formed": "NS(=O)(=[OH+])c1cscn1", "atom": "O", "proton_affinity_kcal_per_mol": 193.6}

OCCC1=NOCC1:

{"ion_formed": "OCCC1=[NH+]OCC1", "atom": "N", "proton_affinity_kcal_per_mol": 217.2}
{"ion_formed": "OCCC1=N[OH+]CC1", "atom": "O", "proton_affinity_kcal_per_mol": 194.1}

CC(CC(=O)O)[N+](=O)[O-]:

{"ion_formed": "CC(CC(O)=[OH+])[N+](=O)[O-]", "atom": "O", "proton_affinity_kcal_per_mol": 195.9}

CN=CC(N)=O:

{"ion_formed": "C[NH+]=CC(N)=O", "atom": "N", "proton_affinity_kcal_per_mol": 214.5}
{"ion_formed": "CN=CC(N)=[OH+]", "atom": "O", "proton_affinity_kcal_per_mol": 209.7}

CSCNCS:

{"ion_formed": "CSC[NH2+]CS", "atom": "N", "proton_affinity_kcal_per_mol": 216.5}